Interaction energies (computed, isolated molecules, molecules kept rigid in the shapes that they have in contact, zero with the same shapes far apart, from a machine-learned potential, ±0.1 kcal/mol):

[SH-] and CSC, S···H:

| distance (Å) | interaction energy (kcal/mol) |
| --- | --- |
| 2.33 | -8.3 |
| 2.53 | -9.8 |
| 2.73 | -10.2 |
| 2.93 | -9.9 |
| 3.13 | -9.4 |
| 3.43 | -8.3 |
| 3.73 | -7.1 |
| 4.23 | -5.4 |
| 4.73 | -4.2 |
| 5.73 | -2.5 |
| 6.73 | -1.6 |
| 8.73 | -0.9 |

CCN(C)C and S, N···S:

| distance (Å) | interaction energy (kcal/mol) |
| --- | --- |
| 2.99 | -2.5 |
| 3.19 | -4.8 |
| 3.39 | -5.3 |
| 3.59 | -5.0 |
| 3.79 | -4.4 |
| 4.09 | -3.3 |
| 4.39 | -2.4 |
| 4.89 | -1.4 |
| 5.39 | -0.8 |
| 6.39 | -0.3 |
| 7.39 | -0.2 |
| 9.39 | 0.0 |

SCCl and CC, Cl···C:

| distance (Å) | interaction energy (kcal/mol) |
| --- | --- |
| 3.44 | -1.2 |
| 3.64 | -2.1 |
| 3.84 | -2.3 |
| 4.04 | -2.2 |
| 4.24 | -1.9 |
| 4.54 | -1.5 |
| 4.84 | -1.1 |
| 5.34 | -0.6 |
| 5.84 | -0.4 |
| 6.84 | -0.1 |
| 7.84 | -0.1 |
| 9.84 | 0.0 |

C#C and CF, C···C:

| distance (Å) | interaction energy (kcal/mol) |
| --- | --- |
| 3.17 | -0.7 |
| 3.37 | -2.1 |
| 3.57 | -2.4 |
| 3.77 | -2.3 |
| 3.97 | -2.0 |
| 4.27 | -1.5 |
| 4.57 | -1.1 |
| 5.07 | -0.7 |
| 5.57 | -0.4 |
| 6.57 | -0.2 |
| 7.57 | -0.1 |
| 9.57 | 0.0 |

CC(=O)[O-] and c1ccccc1, O···C:

| distance (Å) | interaction energy (kcal/mol) |
| --- | --- |
| 2.78 | -6.2 |
| 2.98 | -10.3 |
| 3.18 | -11.2 |
| 3.38 | -10.7 |
| 3.58 | -9.6 |
| 3.88 | -7.9 |
| 4.18 | -6.3 |
| 4.68 | -4.3 |
| 5.18 | -3.1 |
| 6.18 | -1.6 |
| 7.18 | -0.9 |
| 9.18 | -0.4 |

CC(=O)F and FC(F)F, O···C:

| distance (Å) | interaction energy (kcal/mol) |
| --- | --- |
| 2.65 | -1.6 |
| 2.85 | -3.6 |
| 3.05 | -4.0 |
| 3.25 | -3.8 |
| 3.45 | -3.3 |
| 3.75 | -2.6 |
| 4.05 | -2.0 |
| 4.55 | -1.3 |
| 5.05 | -0.8 |
| 6.05 | -0.4 |
| 7.05 | -0.2 |
| 9.05 | -0.1 |